Reaction enthalpies from bond strengths (calculated, isolated molecules, 298.15 K, bond dissociation enthalpies in kcal/mol, machine-learned potential, ±0.6 kcal/mol)

CC(C)CNC(=O)c1cccc(C#N)c1 + [H][H] (hydrogen) -> C#N (hydrogen cyanide) + CC(C)CNC(=O)c1ccccc1
Broken: C-C in CC(C)CNC(=O)c1cccc(C#N)c1 133.2, H-H in [H][H] (hydrogen) 104.1
Formed: C-H in C#N (hydrogen cyanide) 126.3, C-H in CC(C)CNC(=O)c1ccccc1 112.7
ΔH = 237.3 - 239.0 = -1.7 kcal/mol

CC(C)CNC(=O)c1cccc(C(F)(F)F)c1 + [H][H] (hydrogen) -> CC(C)CN + O=Cc1cccc(C(F)(F)F)c1
Broken: N-C in CC(C)CNC(=O)c1cccc(C(F)(F)F)c1 97.4, H-H in [H][H] (hydrogen) 104.1
Formed: N-H in CC(C)CN 99.1, C-H in O=Cc1cccc(C(F)(F)F)c1 91.3
ΔH = 201.5 - 190.4 = 11.1 kcal/mol

CC(C)CNC(=O)c1cccc(S(C)(=O)=O)c1 + BrBr (bromine) -> CBr (bromomethane) + CC(Br)CNC(=O)c1cccc(S(C)(=O)=O)c1
Broken: C-C in CC(C)CNC(=O)c1cccc(S(C)(=O)=O)c1 89.1, Br-Br in BrBr (bromine) 46.0
Formed: C-Br in CBr (bromomethane) 70.2, C-Br in CC(Br)CNC(=O)c1cccc(S(C)(=O)=O)c1 72.4
ΔH = 135.1 - 142.6 = -7.5 kcal/mol